**Reaction enthalpies from bond strengths (calculated, gas phase, 298.15 K, bond dissociation enthalpies in kJ/mol, machine-learned potential, ±1.9 kJ/mol)**

O=COCC(F)F + hydrogen fluoride (F) → fluorine (FF) + O=COCCF; broken F-C in O=COCC(F)F 498.3, F-H in hydrogen fluoride (F) 570.3; formed F-F in fluorine (FF) 160.4, C-H in O=COCCF 415.5; ΔH 1068.6 - 575.9 = 492.7 kJ/mol

O=COCCCO + water (O) → O=COCCC(O)O + hydrogen ([H][H]); broken C-H in O=COCCCO 404.2, O-H in water (O) 496.4; formed C-O in O=COCCC(O)O 416.4, H-H in hydrogen ([H][H]) 435.4; ΔH 900.6 - 851.8 = 48.8 kJ/mol

O=COCO + hydrogen fluoride (F) → OCF + formic acid (O=CO); broken C-O in O=COCO 397.7, F-H in hydrogen fluoride (F) 570.3; formed C-F in OCF 487.8, O-H in formic acid (O=CO) 468.6; ΔH 968.0 - 956.4 = 11.6 kJ/mol